## Computed bond strengths (isolated molecules, 298.15 K, machine-learned potential, ±0.5 kcal/mol)

### N#CCC(N)CC1CC1

bond: radicals formed, bond dissociation enthalpy (kcal/mol)
C-C: [C]#N + [CH2]C(N)CC1CC1, 122.9
C-C: [CH2]C#N + N[CH]CC1CC1, 77.6
C-N: N#CC[CH]CC1CC1 + [NH2], 88.0
C-C: N#CC[CH]N + [CH2]C1CC1, 80.9
C-C: [CH2]C(N)CC#N + [CH]1CC1, 99.5
C-H: N#C[CH]C(N)CC1CC1 + [H], 94.2
C-H: N#CC[C](N)CC1CC1 + [H], 91.8
N-H: N#CCC([NH])CC1CC1 + [H], 101.3
C-H: N#CCC(N)[CH]C1CC1 + [H], 97.4
C-H: N#CCC(N)C[C]1CC1 + [H], 106.1
C-H: N#CCC(N)CC1[CH]C1 + [H], 109.1

### CS(=O)C1NC1CCO

C-S: [CH3] + O=[S]C1NC1CCO, 55.3
C-S: C[S]=O + OCCC1[CH]N1, 61.4
C-C: CS(=O)C1[CH]N1 + [CH2]CO, 98.8
C-C: [CH2]C1NC1S(C)=O + [CH2]O, 86.3
C-O: [CH2]CC1NC1S(C)=O + [OH], 95.9
C-H: [CH2]S(=O)C1NC1CCO + [H], 102.5
C-H: CS(=O)[C]1NC1CCO + [H], 102.8
N-H: CS(=O)C1[N]C1CCO + [H], 97.6
C-H: CS(=O)C1N[C]1CCO + [H], 103.4
C-H: CS(=O)C1NC1[CH]CO + [H], 98.3
C-H: CS(=O)C1NC1C[CH]O + [H], 92.0
O-H: CS(=O)C1NC1CC[O] + [H], 106.5

### CSC1C=CC=CC1=O

C-S: [CH3] + O=C1C=CC=CC1[S], 75.5
C-S: C[S] + O=C1[CH]C=CC=C1, 42.3
C-H: [CH2]SC1C=CC=CC1=O + [H], 95.0
C-H: CS[C]1C=CC=CC1=O + [H], 65.8
C-H: CSC1[C]=CC=CC1=O + [H], 111.4
C-H: CSC1C=[C]C=CC1=O + [H], 112.6
C-H: CSC1C=C[C]=CC1=O + [H], 110.6
C-H: CSC1C=CC=[C]C1=O + [H], 113.8